Bond strengths (computed, isolated molecules, 298.15 K, some bonds left out, ±1.9 kJ/mol)

CCC=CCOO

bond	radicals formed	bond dissociation enthalpy (kJ/mol)
C-C	[CH3] + [CH2]C=CCOO	315
C-C	[CH2]C + [CH]=CCOO	423
C-O	[CH2]C=CCC + [O]O	232
O-O	CCC=CC[O] + [OH]	188
C-H	[CH2]CC=CCOO + [H]	426
C-H	C[CH]C=CCOO + [H]	358
C-H	CC[C]=CCOO + [H]	454
C-H	CCC=[C]COO + [H]	459
O-H	CCC=CCO[O] + [H]	359

COCC=CCOO

bond	radicals formed	bond dissociation enthalpy (kJ/mol)
C-O	[CH3] + [O]CC=CCOO	358
C-O	C[O] + [CH2]C=CCOO	299
C-C	[CH2]OC + [CH]=CCOO	414
C-O	[CH2]C=CCOC + [O]O	237
O-O	COCC=CC[O] + [OH]	189
C-H	[CH2]OCC=CCOO + [H]	407
C-H	CO[CH]C=CCOO + [H]	344
C-H	COC[C]=CCOO + [H]	452
C-H	COCC=[C]COO + [H]	452
O-H	COCC=CCO[O] + [H]	364

COc1ccc(C=CCOO)cc1

bond	radicals formed	bond dissociation enthalpy (kJ/mol)
C-O	[CH3] + [O]c1ccc(C=CCOO)cc1	261
C-O	C[O] + OOCC=Cc1cc[c]cc1	429
C-C	COc1cc[c]cc1 + [CH]=CCOO	496
C-O	[CH2]C=Cc1ccc(OC)cc1 + [O]O	214
O-O	COc1ccc(C=CC[O])cc1 + [OH]	188
C-H	[CH2]Oc1ccc(C=CCOO)cc1 + [H]	409
C-H	COc1[c]cc(C=CCOO)cc1 + [H]	472
C-H	COc1c[c]c(C=CCOO)cc1 + [H]	469
C-H	COc1ccc([C]=CCOO)cc1 + [H]	437
C-H	COc1ccc(C=[C]COO)cc1 + [H]	458
O-H	COc1ccc(C=CCO[O])cc1 + [H]	360

CP(C)C=CCOO

bond	radicals formed	bond dissociation enthalpy (kJ/mol)
C-P	[CH3] + C[P]C=CCOO	298
C-P	C[P]C + [CH]=CCOO	360
C-O	[CH2]C=CP(C)C + [O]O	233
O-O	CP(C)C=CC[O] + [OH]	192
C-H	[CH2]P(C)C=CCOO + [H]	410
C-H	CP(C)[C]=CCOO + [H]	425
C-H	CP(C)C=[C]COO + [H]	443
O-H	CP(C)C=CCO[O] + [H]	366

CS(=O)C=CCOO

bond	radicals formed	bond dissociation enthalpy (kJ/mol)
C-S	[CH3] + O=[S]C=CCOO	222
C-S	C[S]=O + [CH]=CCOO	278
C-O	[CH2]C=CS(C)=O + [O]O	234
O-O	CS(=O)C=CC[O] + [OH]	188
C-H	[CH2]S(=O)C=CCOO + [H]	428
C-H	CS(=O)[C]=CCOO + [H]	440
C-H	CS(=O)C=[C]COO + [H]	439
O-H	CS(=O)C=CCO[O] + [H]	366

C[Si](C)(C)C=CCOO

bond	radicals formed	bond dissociation enthalpy (kJ/mol)
C-Si	[CH3] + C[Si](C)C=CCOO	378
C-Si	C[Si](C)C + [CH]=CCOO	425
C-O	[CH2]C=C[Si](C)(C)C + [O]O	225
O-O	C[Si](C)(C)C=CC[O] + [OH]	182
C-H	[CH2][Si](C)(C)C=CCOO + [H]	420
C-H	C[Si](C)(C)[C]=CCOO + [H]	423
C-H	C[Si](C)(C)C=[C]COO + [H]	443
O-H	C[Si](C)(C)C=CCO[O] + [H]	355